Calculated positions (Å) and forces (eV/Å, ±0.009), distorted molecules. Atoms in the order of the SMILES, hydrogens last

CC(=O)c1ccc([Si](C)(C)C)s1

Energy above the relaxed shape: 0.796 eV

atom x y z Fx Fy Fz
C1 -1.349 -4.142 1.939 0.020 -0.019 -0.020
C2 -0.653 -3.560 0.735 0.006 0.004 0.006
O3 -0.218 -4.260 -0.159 -0.007 0.000 0.008
C4 -0.518 -2.095 0.680 0.015 0.032 -0.033
C5 -0.941 -1.148 1.584 0.009 -0.016 0.011
C6 -0.624 0.168 1.176 0.002 0.003 -0.016
C7 0.038 0.224 -0.035 -0.075 0.038 -0.128
Si8 0.638 1.746 -0.945 1.051 -0.109 0.840
C9 2.485 1.626 -1.169 0.166 -0.004 0.422
C10 0.188 3.226 0.095 -0.096 -0.011 -0.087
C11 0.015 1.809 -2.630 -5.894 0.389 1.099
S12 0.264 -1.357 -0.660 -0.007 -0.019 0.013
H13 -2.360 -3.747 2.020 -0.030 0.010 0.000
H14 -1.382 -5.222 1.837 -0.002 -0.003 0.000
H15 -0.815 -3.874 2.850 0.012 0.007 0.012
H16 -1.456 -1.393 2.500 0.001 0.006 0.004
H17 -0.873 1.048 1.750 -0.007 0.009 0.003
H18 2.993 1.566 -0.206 0.132 -0.007 -0.009
H19 2.870 2.496 -1.703 -0.035 0.004 -0.001
H20 2.751 0.737 -1.742 -0.034 -0.010 -0.006
H21 0.669 3.184 1.074 0.000 -0.038 -0.047
H22 0.513 4.145 -0.394 0.006 0.023 -0.007
H23 -0.890 3.294 0.248 -0.007 0.017 0.007
H24 -1.284 1.889 -2.499 3.274 -0.207 -0.082
H25 0.021 0.933 -3.199 0.664 -1.266 -1.017
H26 0.138 2.694 -3.173 0.837 1.172 -0.971

C=C/C=N/OC(C)=O

Energy above the relaxed shape: 7.348 eV

atom x y z Fx Fy Fz
C1 0.012 2.550 2.205 6.807 6.694 4.342
C2 -0.240 1.553 1.524 -4.811 -6.453 -6.813
C3 0.732 0.651 0.484 -2.686 8.145 8.402
N4 0.076 -0.059 -0.226 -1.537 -2.875 -2.049
O5 1.042 -0.820 -0.778 2.806 -1.925 -2.760
C6 0.648 -1.737 -1.797 -19.407 13.532 15.757
C7 -0.939 -1.886 -1.595 9.569 -11.574 -4.588
O8 1.321 -2.272 -2.345 16.856 -13.054 -14.001
H9 -0.571 3.262 2.765 -0.610 -0.415 -0.112
H10 1.296 2.956 2.370 -3.625 -1.415 -0.627
H11 -1.468 1.377 1.311 3.374 -0.010 0.642
H12 1.653 1.074 0.797 1.837 -1.157 -0.972
H13 -1.192 -2.201 -0.702 -0.741 -1.661 4.458
H14 -0.971 -2.856 -2.403 -0.975 2.566 2.154
H15 -1.447 -1.202 -1.836 -6.856 9.601 -3.834